## Bonds broken and formed, calculated (gas phase, 298.15 K, bond dissociation enthalpies in kJ/mol, machine-learned potential, ±3 kJ/mol)

Sc1cc2ccc(C3CC3)cc2o1 + chloromethane, CCl -> methane, C + Sc1cc2cc(Cl)c(C3CC3)cc2o1: ΔH -21.5 kJ/mol
  broken: H-C in Sc1cc2ccc(C3CC3)cc2o1 468.1, C-Cl in chloromethane, CCl 349.7
  formed: H-C in methane, C 438.0, C-Cl in Sc1cc2cc(Cl)c(C3CC3)cc2o1 401.3

Sc1cc2ccc(Cc3ccccc3)cc2o1 + hydrogen, [H][H] -> c1ccc(Cc2ccc3ccoc3c2)cc1 + hydrogen sulfide, S: ΔH -49.7 kJ/mol
  broken: C-S in Sc1cc2ccc(Cc3ccccc3)cc2o1 395.3, H-H in hydrogen, [H][H] 435.4
  formed: C-H in c1ccc(Cc2ccc3ccoc3c2)cc1 499.9, S-H in hydrogen sulfide, S 380.5